# Vibrations, computed (isolated molecules, harmonic)

## CP(C)[C@H]1CCCCC[C@@H]2CNC[C@H](S(C)(=O)=O)[C@H]21, C14H28NO2PS

Harmonic vibrations (cm^-1): 43, 50, 65, 99, 106, 118, 136, 159, 183, 216, 220, 224, 234, 244, 249, 265, 271, 277, 287, 299, 314, 326, 350, 356, 393, 401, 445, 474, 495, 502, 523, 553, 566, 607, 686, 710, 724, 742, 757, 769, 800, 823, 833, 859, 876, 884, 905, 913, 927, 942, 959, 968, 969, 978, 986, 1010, 1038, 1061, 1073, 1088, 1105, 1117, 1126, 1144, 1154, 1162, 1182, 1183, 1204, 1221, 1234, 1239, 1266, 1290, 1295, 1300, 1311, 1314, 1324, 1330, 1344, 1344, 1350, 1356, 1358, 1370, 1380, 1386, 1398, 1405, 1407, 1421, 1432, 1463, 1466, 1470, 1472, 1480, 1488, 1490, 1491, 1497, 1498, 1503, 1516, 1516, 1522, 2934, 2938, 3017, 3019, 3021, 3022, 3023, 3030, 3033, 3036, 3050, 3055, 3062, 3068, 3071, 3080, 3083, 3086, 3096, 3103, 3105, 3110, 3113, 3117, 3127, 3163, 3182, 3536
Zero-point energy: 1094.2 kJ/mol
Entropy at 298.15 K (vibrations below 60 cm^-1 counted as 60): 601.6 J/(mol K)
Rotational constants (GHz): 0.397, 0.283, 0.231

## CP(C)[C@H]1CCCCC[C@@H]2CNC[C@H](S(C)(=O)=O)[C@@H]21, C14H28NO2PS

Harmonic vibrations (cm^-1): 38, 52, 65, 93, 105, 130, 150, 157, 174, 194, 202, 205, 210, 224, 227, 249, 261, 276, 293, 300, 307, 320, 351, 376, 409, 427, 436, 452, 484, 499, 519, 595, 612, 645, 684, 730, 736, 747, 758, 763, 800, 805, 827, 848, 864, 889, 907, 913, 923, 930, 940, 964, 968, 971, 976, 985, 1009, 1042, 1055, 1080, 1101, 1124, 1130, 1140, 1150, 1158, 1180, 1189, 1215, 1232, 1246, 1253, 1265, 1290, 1296, 1302, 1315, 1319, 1329, 1337, 1344, 1347, 1355, 1362, 1368, 1372, 1379, 1385, 1391, 1394, 1398, 1412, 1430, 1463, 1464, 1465, 1466, 1478, 1481, 1482, 1488, 1490, 1492, 1495, 1507, 1511, 1517, 2943, 3010, 3017, 3018, 3020, 3025, 3026, 3028, 3030, 3049, 3052, 3056, 3060, 3061, 3064, 3071, 3075, 3078, 3092, 3093, 3100, 3111, 3116, 3119, 3126, 3167, 3175, 3526
Zero-point energy: 1093.2 kJ/mol
Entropy at 298.15 K (vibrations below 60 cm^-1 counted as 60): 605.1 J/(mol K)
Rotational constants (GHz): 0.366, 0.314, 0.229

## CP(C)[C@H]1CCCCO1, C7H15OP

Harmonic vibrations (cm^-1): 65, 101, 159, 182, 200, 216, 240, 254, 310, 346, 378, 449, 484, 538, 687, 730, 756, 829, 836, 856, 878, 896, 904, 933, 950, 972, 1032, 1063, 1079, 1125, 1131, 1202, 1233, 1263, 1292, 1310, 1318, 1325, 1354, 1371, 1383, 1388, 1410, 1465, 1472, 1476, 1478, 1485, 1487, 1497, 1509, 2941, 2979, 3022, 3033, 3034, 3037, 3037, 3080, 3087, 3092, 3103, 3123, 3124, 3131, 3133
Zero-point energy: 557.8 kJ/mol
Entropy at 298.15 K (vibrations below 60 cm^-1 counted as 60): 415.1 J/(mol K)
Rotational constants (GHz): 2.559, 0.892, 0.806

## CP(C)[C@H]1CCCCOC1, C8H17OP

Harmonic vibrations (cm^-1): 64, 74, 136, 184, 195, 206, 233, 254, 265, 286, 306, 333, 398, 409, 493, 550, 687, 725, 755, 804, 825, 833, 870, 890, 903, 915, 936, 965, 977, 1026, 1042, 1090, 1124, 1133, 1152, 1212, 1231, 1270, 1278, 1314, 1322, 1330, 1336, 1347, 1382, 1384, 1405, 1408, 1419, 1467, 1468, 1476, 1478, 1482, 1490, 1496, 1505, 1512, 2991, 3000, 3008, 3015, 3020, 3023, 3029, 3033, 3065, 3067, 3076, 3079, 3084, 3108, 3111, 3128, 3128
Zero-point energy: 634.1 kJ/mol
Entropy at 298.15 K (vibrations below 60 cm^-1 counted as 60): 438.7 J/(mol K)
Rotational constants (GHz): 2.023, 0.717, 0.586

## CP(C)[C@H]1CCCCOCS1, C8H17OPS

Harmonic vibrations (cm^-1): 59, 61, 127, 174, 184, 190, 197, 211, 236, 250, 274, 286, 302, 341, 377, 429, 482, 518, 619, 688, 719, 727, 788, 801, 829, 834, 871, 879, 911, 945, 959, 965, 976, 1036, 1047, 1099, 1122, 1136, 1178, 1202, 1247, 1280, 1291, 1312, 1321, 1325, 1332, 1348, 1367, 1390, 1402, 1422, 1466, 1469, 1475, 1478, 1481, 1484, 1489, 1496, 1506, 3006, 3010, 3022, 3024, 3024, 3033, 3034, 3041, 3069, 3079, 3087, 3091, 3108, 3112, 3127, 3132, 3136
Zero-point energy: 637.3 kJ/mol
Entropy at 298.15 K (vibrations below 60 cm^-1 counted as 60): 468.7 J/(mol K)
Rotational constants (GHz): 1.405, 0.575, 0.489

## CP(C)[C@H]1CCCCSC1, C8H17PS

Harmonic vibrations (cm^-1): 48, 79, 137, 151, 187, 198, 223, 236, 251, 270, 296, 302, 334, 368, 422, 507, 685, 686, 720, 724, 752, 792, 803, 828, 840, 878, 903, 916, 956, 965, 995, 1027, 1056, 1106, 1130, 1159, 1170, 1212, 1237, 1280, 1294, 1306, 1316, 1326, 1331, 1363, 1378, 1388, 1396, 1458, 1466, 1469, 1473, 1477, 1486, 1488, 1498, 1500, 3001, 3022, 3022, 3024, 3025, 3030, 3041, 3049, 3070, 3077, 3087, 3100, 3106, 3111, 3112, 3131, 3133
Zero-point energy: 624.4 kJ/mol
Entropy at 298.15 K (vibrations below 60 cm^-1 counted as 60): 452.4 J/(mol K)
Rotational constants (GHz): 1.720, 0.595, 0.481